Conformers of c1ccc(C[N@@]2C[C@H]2C2CC2)cc1, calculated (gas phase, atoms numbered as in the SMILES, hydrogens last, ±0.4 kJ/mol)

| conformer | shape | energy above the lowest (kJ/mol) |
| --- | --- | --- |
| 1 | C3-C4-C5-N6 -30°; C4-C5-N6-C7 -151°; C7-C8-C9-C10 163° | 0.0 |
| 2 | C3-C4-C5-N6 146°; C4-C5-N6-C7 -154°; C7-C8-C9-C10 160° | 0.1 |
| 3 | C3-C4-C5-N6 131°; C4-C5-N6-C7 -154°; C7-C8-C9-C10 -77° | 2.2 |
| 4 | C3-C4-C5-N6 -141°; C4-C5-N6-C7 91°; C7-C8-C9-C10 164° | 3.6 |